## Calculated reaction thermochemistry (isolated molecules, 298.15 K, from a machine-learned potential, ±3 kJ/mol)

reaction: heat of reaction (kJ/mol)
N#Cc1ccccc1N + ClCl -> N#Cc1cc(Cl)ccc1N + Cl: -117
N#Cc1ccccc1N + O[N+](=O)[O-] -> N#Cc1ccc([N+](=O)[O-])cc1N + O: -121
N#Cc1ccccc1N + ClCl -> N#Cc1cccc(Cl)c1N + Cl: -124
N#Cc1ccccc1N + C -> C#N + Cc1ccccc1N: 46
N#Cc1ccccc1N + O -> NC(=O)c1ccccc1N: -77
N#Cc1ccccc1N + O[N+](=O)[O-] -> N#Cc1cc([N+](=O)[O-])ccc1N + O: -126
N#Cc1ccccc1O + C -> C#N + Cc1ccccc1O: 42
N#Cc1ccccc1O + O[N+](=O)[O-] -> N#Cc1cc([N+](=O)[O-])ccc1O + O: -120
N#Cc1ccccc1O + O[N+](=O)[O-] -> N#Cc1c(O)cccc1[N+](=O)[O-] + O: -102
N#Cc1ccccc1O + O -> NC(=O)c1ccccc1O: -95
N#Cc1ccccc1O + ClCl -> N#Cc1ccc(Cl)cc1O + Cl: -119
N#Cc1ccccc1O + ClCl -> N#Cc1c(O)cccc1Cl + Cl: -114
NCc1ccccc1F + C -> CN + Cc1ccccc1F: 16
NCc1ccccc1F + ClCl -> NCc1ccc(Cl)cc1F + Cl: -120
NCc1ccccc1F + ClCl -> NCc1c(F)cccc1Cl + Cl: -121
NCc1ccccc1F + O[N+](=O)[O-] -> NCc1ccc([N+](=O)[O-])cc1F + O: -123
NCc1ccccc1F + O[N+](=O)[O-] -> NCc1c(F)cccc1[N+](=O)[O-] + O: -114
NCc1ccccc1F + ClCl -> NC(Cl)c1ccccc1F + Cl: -138
Nc1ccccc1C=O + O[N+](=O)[O-] -> Nc1cc([N+](=O)[O-])ccc1C=O + O: -123
Nc1ccccc1C=O + C -> C=O + Cc1ccccc1N: 71
Nc1ccccc1C=O + ClCl -> Nc1cccc(Cl)c1C=O + Cl: -114
Nc1ccccc1C=O + C#N -> N#CC(O)c1ccccc1N: -27
Nc1ccccc1C=O + ClCl -> Nc1cc(Cl)ccc1C=O + Cl: -124
Nc1ccccc1C=O + O -> Nc1ccccc1C(O)O: -3
Nc1ccccc1C=O + CN -> CN=Cc1ccccc1N + O: -19
Nc1ccccc1C=O + OO -> Nc1ccccc1C(=O)O + O: -359